# Calculated vibrations (isolated molecules, harmonic)

## C[C@H]1COC[C@H](N)[C@@]2(S)[C@@H](NC(=O)c3ccccc3)CCN[C@H]12, C17H25N3O2S

Vibrational wavenumbers, cm⁻¹: 26, 28, 40, 84, 92, 126, 134, 167, 170, 181, 196, 203, 208, 226, 252, 258, 290, 302, 317, 328, 338, 370, 379, 391, 409, 424, 428, 444, 448, 481, 518, 530, 544, 545, 597, 616, 625, 628, 668, 689, 701, 719, 811, 820, 832, 849, 862, 867, 883, 902, 910, 927, 944, 949, 963, 989, 996, 999, 1008, 1014, 1018, 1037, 1050, 1060, 1080, 1081, 1103, 1112, 1122, 1129, 1158, 1165, 1171, 1176, 1179, 1200, 1202, 1213, 1239, 1261, 1276, 1291, 1298, 1308, 1322, 1326, 1329, 1350, 1353, 1356, 1364, 1369, 1380, 1399, 1400, 1404, 1411, 1413, 1425, 1480, 1484, 1498, 1502, 1508, 1516, 1518, 1519, 1526, 1561, 1629, 1651, 1695, 1724, 2694, 2951, 2976, 2987, 3001, 3006, 3022, 3030, 3048, 3076, 3088, 3098, 3100, 3102, 3120, 3149, 3171, 3187, 3197, 3207, 3214, 3484, 3488, 3577, 3646
Zero-point energy: 1080 kJ/mol
Entropy at 298.15 K (vibrations below 60 cm^-1 counted as 60): 618.8 J/(mol K)
Rotational constants (GHz): 0.404, 0.151, 0.146

## C[C@H]1COC[C@@H]2CC[C@](F)(S(C)(=O)=O)[C@]21OC(F)(F)F, C11H16F4O4S

Vibrational wavenumbers, cm⁻¹: 47, 72, 82, 90, 120, 129, 149, 173, 190, 197, 202, 214, 230, 236, 256, 291, 310, 325, 336, 348, 362, 409, 423, 445, 455, 473, 493, 528, 534, 555, 564, 619, 656, 692, 706, 720, 760, 808, 862, 870, 897, 931, 952, 965, 973, 979, 986, 1001, 1021, 1044, 1067, 1097, 1105, 1125, 1133, 1156, 1173, 1180, 1187, 1197, 1233, 1243, 1266, 1278, 1282, 1287, 1296, 1324, 1336, 1340, 1350, 1359, 1383, 1387, 1398, 1404, 1418, 1434, 1457, 1465, 1481, 1503, 1508, 1510, 1514, 1522, 3013, 3055, 3063, 3066, 3077, 3084, 3086, 3108, 3109, 3120, 3126, 3129, 3148, 3161, 3167, 3193
Zero-point energy: 734 kJ/mol
Entropy at 298.15 K (vibrations below 60 cm^-1 counted as 60): 572.6 J/(mol K)
Rotational constants (GHz): 0.445, 0.337, 0.274

## C[C@H]1COC[C@H]2CCCC[C@]21N(C)C, C12H23NO

Vibrational wavenumbers, cm⁻¹: 89, 105, 154, 183, 194, 213, 231, 247, 269, 280, 293, 328, 350, 358, 382, 421, 432, 462, 492, 514, 522, 563, 598, 660, 709, 808, 856, 859, 881, 905, 925, 937, 963, 978, 999, 1014, 1040, 1059, 1061, 1071, 1078, 1087, 1118, 1126, 1146, 1176, 1179, 1182, 1189, 1197, 1236, 1264, 1282, 1294, 1300, 1312, 1314, 1334, 1343, 1362, 1369, 1374, 1389, 1394, 1400, 1411, 1414, 1427, 1446, 1474, 1480, 1490, 1495, 1501, 1506, 1507, 1511, 1516, 1519, 1522, 1527, 1534, 2942, 2952, 2990, 2993, 3024, 3028, 3033, 3039, 3041, 3054, 3060, 3070, 3077, 3082, 3084, 3089, 3092, 3103, 3108, 3109, 3129, 3131, 3137
Zero-point energy: 900 kJ/mol
Entropy at 298.15 K (vibrations below 60 cm^-1 counted as 60): 463.6 J/(mol K)
Rotational constants (GHz): 0.813, 0.767, 0.576